# Bond strengths, calculated (gas phase, 298.15 K, ±0.02 eV)

## CCOc1nnc(CN)s1

bond	radicals formed	bond dissociation enthalpy (eV)
C-O	[CH2]C (ethyl radical) + NCc1nnc([O])s1	2.814
C-N	[CH2]c1nnc(OCC)s1 + [NH2] (amino radical)	3.207
C-H	CCOc1nnc([CH]N)s1 + [H] (hydrogen atom)	3.405
C-C	[CH3] (methyl radical) + [CH2]Oc1nnc(CN)s1	3.954
C-H	C[CH]Oc1nnc(CN)s1 + [H] (hydrogen atom)	4.267
C-C	CCOc1nn[c]s1 + [CH2]N	4.268
N-H	CCOc1nnc(C[NH])s1 + [H] (hydrogen atom)	4.367
C-H	[CH2]COc1nnc(CN)s1 + [H] (hydrogen atom)	4.462
C-O	CC[O] + NCc1nn[c]s1	4.571

## CC(C)C(Br)CC(=O)O

bond	radicals formed	bond dissociation enthalpy (eV)
C-Br	CC(C)[CH]CC(=O)O + [Br] (bromine atom)	3.074
C-C	CC(C)[CH]Br + [CH2]C(=O)O	3.667
C-C	[CH3] (methyl radical) + C[CH]C(Br)CC(=O)O	3.688
C-C	C[CH]C (isopropyl radical) + O=C(O)C[CH]Br	3.812
C-C	[CH2]C(Br)C(C)C + O=[C]O	3.911
C-H	C[C](C)C(Br)CC(=O)O + [H] (hydrogen atom)	4.031
C-H	CC(C)C(Br)[CH]C(=O)O + [H] (hydrogen atom)	4.048
C-H	CC(C)[C](Br)CC(=O)O + [H] (hydrogen atom)	4.255
C-H	[CH2]C(C)C(Br)CC(=O)O + [H] (hydrogen atom)	4.432
C-O	CC(C)C(Br)C[C]=O + [OH] (hydroxyl radical)	4.743
O-H	CC(C)C(Br)CC([O])=O + [H] (hydrogen atom)	4.783

## CCC(=O)C(O)c1ccc(N)cc1

bond	radicals formed	bond dissociation enthalpy (eV)
C-C	CC[C]=O + Nc1ccc([CH]O)cc1	3.082
C-H	CCC(=O)[C](O)c1ccc(N)cc1 + [H] (hydrogen atom)	3.241
C-O	CCC(=O)[CH]c1ccc(N)cc1 + [OH] (hydroxyl radical)	3.457
C-C	[CH3] (methyl radical) + [CH2]C(=O)C(O)c1ccc(N)cc1	3.667
C-C	CCC(=O)[CH]O + Nc1cc[c]cc1	3.745
C-C	[CH2]C (ethyl radical) + Nc1ccc(C(O)[C]=O)cc1	3.814
N-H	CCC(=O)C(O)c1ccc([NH])cc1 + [H] (hydrogen atom)	3.948
C-H	C[CH]C(=O)C(O)c1ccc(N)cc1 + [H] (hydrogen atom)	3.951
C-H	[CH2]CC(=O)C(O)c1ccc(N)cc1 + [H] (hydrogen atom)	4.411
C-N	CCC(=O)C(O)c1cc[c]cc1 + [NH2] (amino radical)	4.533
O-H	CCC(=O)C([O])c1ccc(N)cc1 + [H] (hydrogen atom)	4.599
C-H	CCC(=O)C(O)c1[c]cc(N)cc1 + [H] (hydrogen atom)	4.878
C-H	CCC(=O)C(O)c1c[c]c(N)cc1 + [H] (hydrogen atom)	4.907

## CN(C)c1c[nH]c(O)n1

bond	radicals formed	bond dissociation enthalpy (eV)
C-N	[CH3] (methyl radical) + C[N]c1c[nH]c(O)n1	2.854
O-H	CN(C)c1c[nH]c([O])n1 + [H] (hydrogen atom)	3.010
N-H	CN(C)C1=C[N]C(O)=N1 + [H] (hydrogen atom)	3.218
C-H	[CH2]N(C)c1c[nH]c(O)n1 + [H] (hydrogen atom)	3.978
C-N	C[N]C + Oc1n[c]c[nH]1	4.425
C-H	CN(C)c1[c][nH]c(O)n1 + [H] (hydrogen atom)	4.618
C-O	CN(C)c1c[nH][c]n1 + [OH] (hydroxyl radical)	5.170

## CC(C)C(C(=O)O)C(=O)O

bond	radicals formed	bond dissociation enthalpy (eV)
C-C	C[CH]C (isopropyl radical) + O=C(O)[CH]C(=O)O	3.476
C-C	CC(C)[CH]C(=O)O + O=[C]O	3.582
C-C	[CH3] (methyl radical) + C[CH]C(C(=O)O)C(=O)O	3.835
C-H	CC(C)[C](C(=O)O)C(=O)O + [H] (hydrogen atom)	4.053
C-H	C[C](C)C(C(=O)O)C(=O)O + [H] (hydrogen atom)	4.185
C-H	[CH2]C(C)C(C(=O)O)C(=O)O + [H] (hydrogen atom)	4.424
C-O	CC(C)C([C]=O)C(=O)O + [OH] (hydroxyl radical)	4.717
O-H	CC(C)C(C([O])=O)C(=O)O + [H] (hydrogen atom)	4.772

## NCc1csc(C=O)n1

bond	radicals formed	bond dissociation enthalpy (eV)
C-N	[NH2] (amino radical) + [CH2]c1csc(C=O)n1	3.256
C-H	N[CH]c1csc(C=O)n1 + [H] (hydrogen atom)	3.484
C-H	NCc1csc([C]=O)n1 + [H] (hydrogen atom)	4.017
C-C	NCc1cs[c]n1 + [CH]=O (formyl radical)	4.215
C-C	[CH2]N + O=Cc1n[c]cs1	4.312
N-H	[NH]Cc1csc(C=O)n1 + [H] (hydrogen atom)	4.320
C-H	NCc1[c]sc(C=O)n1 + [H] (hydrogen atom)	5.128